# Geometry and vibrations of C=C/C=C(\C#N)C(=O)C=O, C7H5NO2, calculated (isolated molecules, Å, at the energy minimum)

Vibrational wavenumbers, cm⁻¹: 27, 86, 115, 122, 142, 185, 250, 274, 360, 393, 463, 481, 555, 650, 659, 691, 788, 960, 977, 977, 1012, 1022, 1032, 1214, 1291, 1326, 1378, 1386, 1459, 1612, 1665, 1712, 1773, 2281, 2985, 3154, 3183, 3214, 3254
Zero-point energy: 64.5 kcal/mol
Entropy at 298.15 K (vibrations below 60 cm^-1 counted as 60): 416.5 J/(mol K)
Rotational constants (GHz): 1.601, 1.120, 0.659

15
C=C/C=C(\C#N)C(=O)C=O
C 0.62 -0.39 0.54
H -1.31 -1.95 -0.60
H -3.09 -1.10 -2.07
C -2.34 -0.44 -1.65
O 2.51 0.11 1.85
C -0.39 0.00 -0.29
C -1.37 -0.89 -0.85
C 0.75 -1.77 0.91
C 1.63 0.51 1.11
H 2.50 2.50 1.35
H -2.41 0.61 -1.90
O 0.88 2.63 0.14
H -0.45 1.05 -0.55
C 1.66 2.02 0.83
N 0.82 -2.89 1.18